Computed conformers (gas phase, atoms numbered as in the SMILES, hydrogens last, ±0.004 eV):

O=S(=O)(N[C@@H]1NCCCCN1B(O)O)c1cccnn1

conformer	shape	ΔE (eV)
1	O1-S2-N4-C5 -28°; S2-N4-C5-N6 -103°; C10-N11-B12-O13 24°; N11-B12-O13-H32 -177°; N11-B12-O14-H33 25°; hydrogen bond N6-H···N20 2.19 Å; hydrogen bond O14-H···N6 2.00 Å	0.000
2	O1-S2-N4-C5 -46°; S2-N4-C5-N6 77°; C10-N11-B12-O13 177°; N11-B12-O13-H32 166°; N11-B12-O14-H33 -178°	0.118
3	O1-S2-N4-C5 -170°; S2-N4-C5-N6 -77°; C10-N11-B12-O13 5°; N11-B12-O13-H32 6°; N11-B12-O14-H33 -176°	0.247
4	O1-S2-N4-C5 -94°; S2-N4-C5-N6 -179°; C10-N11-B12-O13 -160°; N11-B12-O13-H32 -167°; N11-B12-O14-H33 -177°; hydrogen bond N4-H···N20 2.16 Å	0.474

C=C(C)C[C@@H](C#N)P(C)C

conformer	shape	ΔE (eV)
1	C1-C2-C4-C5 -109°; C2-C4-C5-C6 64°; C4-C5-P8-C9 -174°	0.000
2	C1-C2-C4-C5 125°; C2-C4-C5-C6 -177°; C4-C5-P8-C9 -169°	0.004
3	C1-C2-C4-C5 2°; C2-C4-C5-C6 68°; C4-C5-P8-C9 -175°	0.007
4	C1-C2-C4-C5 -110°; C2-C4-C5-C6 -71°; C4-C5-P8-C9 171°	0.020
5	C1-C2-C4-C5 83°; C2-C4-C5-C6 -68°; C4-C5-P8-C9 171°	0.059

N#CCO[SiH2]CCl

conformer	shape	ΔE (eV)
1	C2-C3-O4-Si5 -66°; C3-O4-Si5-C6 83°; O4-Si5-C6-Cl7 178°	0.000
2	C2-C3-O4-Si5 50°; C3-O4-Si5-C6 35°; O4-Si5-C6-Cl7 54°	0.024
3	C2-C3-O4-Si5 -86°; C3-O4-Si5-C6 -90°; O4-Si5-C6-Cl7 61°	0.028
4	C2-C3-O4-Si5 -141°; C3-O4-Si5-C6 -82°; O4-Si5-C6-Cl7 60°	0.028
5	C2-C3-O4-Si5 -98°; C3-O4-Si5-C6 63°; O4-Si5-C6-Cl7 -70°	0.029